Calculated conformers of NC[C@H](O)[C@H](O)COc1ccccc1 (isolated molecules, atoms numbered as in the SMILES, hydrogens last, from a machine-learned potential, ±0.4 kJ/mol)

| conformer | shape | energy above the lowest (kJ/mol) |
| --- | --- | --- |
| 1 | H15-N1-C2-C3 -74°; N1-C2-C3-O4 63°; C2-C3-O4-H20 -100°; C2-C3-C5-O6 72°; C3-C5-O6-H22 -53°; hydrogen bond O4-H···O6 2.13 Å; hydrogen bond O6-H···N1 1.98 Å | 0.00 |
| 2 | H15-N1-C2-C3 -157°; N1-C2-C3-O4 55°; C2-C3-O4-H20 -38°; C2-C3-C5-O6 -50°; C3-C5-O6-H22 -83°; hydrogen bond O4-H···N1 2.19 Å | 3.37 |
| 3 | H15-N1-C2-C3 163°; N1-C2-C3-O4 64°; C2-C3-O4-H20 -95°; C2-C3-C5-O6 68°; C3-C5-O6-H22 -52°; hydrogen bond O4-H···O6 2.17 Å; hydrogen bond O6-H···N1 1.97 Å | 6.58 |
| 4 | H15-N1-C2-C3 59°; N1-C2-C3-O4 -67°; C2-C3-O4-H20 -177°; C2-C3-C5-O6 178°; C3-C5-O6-H22 -167° | 8.20 |
| 5 | H15-N1-C2-C3 -72°; N1-C2-C3-O4 64°; C2-C3-O4-H20 -102°; C2-C3-C5-O6 74°; C3-C5-O6-H22 -56°; hydrogen bond O4-H···O6 2.11 Å; hydrogen bond O6-H···N1 2.03 Å | 8.58 |